Bond strengths, calculated (isolated molecules, 298.15 K, some bonds left out, ±0.5 kcal/mol):

OCCC=NCC(F)(F)F

{"bond": "C-F", "radicals_formed": "OCCC=NC[C](F)F + fluorine atom, [F]", "bond_dissociation_enthalpy_kcal_per_mol": 127.5}
{"bond": "O-H", "radicals_formed": "[O]CCC=NCC(F)(F)F + hydrogen atom, [H]", "bond_dissociation_enthalpy_kcal_per_mol": 107.6}
{"bond": "C-H", "radicals_formed": "OCC[C]=NCC(F)(F)F + hydrogen atom, [H]", "bond_dissociation_enthalpy_kcal_per_mol": 97.9}
{"bond": "C-O", "radicals_formed": "hydroxyl radical, [OH] + [CH2]CC=NCC(F)(F)F", "bond_dissociation_enthalpy_kcal_per_mol": 96.8}
{"bond": "C-H", "radicals_formed": "O[CH]CC=NCC(F)(F)F + hydrogen atom, [H]", "bond_dissociation_enthalpy_kcal_per_mol": 94.8}
{"bond": "C-C", "radicals_formed": "[CH2]CO + [CH]=NCC(F)(F)F", "bond_dissociation_enthalpy_kcal_per_mol": 94.4}
{"bond": "C-H", "radicals_formed": "OCCC=N[CH]C(F)(F)F + hydrogen atom, [H]", "bond_dissociation_enthalpy_kcal_per_mol": 91.0}
{"bond": "C-H", "radicals_formed": "OC[CH]C=NCC(F)(F)F + hydrogen atom, [H]", "bond_dissociation_enthalpy_kcal_per_mol": 89.9}
{"bond": "C-C", "radicals_formed": "[CH2]N=CCCO + F[C](F)F", "bond_dissociation_enthalpy_kcal_per_mol": 87.8}
{"bond": "C-C", "radicals_formed": "[CH2]O + [CH2]C=NCC(F)(F)F", "bond_dissociation_enthalpy_kcal_per_mol": 78.6}
{"bond": "C-N", "radicals_formed": "[N]=CCCO + [CH2]C(F)(F)F", "bond_dissociation_enthalpy_kcal_per_mol": 77.4}

CC(=O)OCOC(=O)C(N)S

{"bond": "N-H", "radicals_formed": "CC(=O)OCOC(=O)C([NH])S + hydrogen atom, [H]", "bond_dissociation_enthalpy_kcal_per_mol": 101.7}
{"bond": "C-H", "radicals_formed": "CC(=O)O[CH]OC(=O)C(N)S + hydrogen atom, [H]", "bond_dissociation_enthalpy_kcal_per_mol": 101.0}
{"bond": "C-H", "radicals_formed": "[CH2]C(=O)OCOC(=O)C(N)S + hydrogen atom, [H]", "bond_dissociation_enthalpy_kcal_per_mol": 98.6}
{"bond": "C-O", "radicals_formed": "CC(=O)OC[O] + NC(S)[C]=O", "bond_dissociation_enthalpy_kcal_per_mol": 97.2}
{"bond": "C-O", "radicals_formed": "acetyl radical, C[C]=O + NC(S)C(=O)OC[O]", "bond_dissociation_enthalpy_kcal_per_mol": 96.6}
{"bond": "C-C", "radicals_formed": "methyl radical, [CH3] + NC(S)C(=O)OCO[C]=O", "bond_dissociation_enthalpy_kcal_per_mol": 95.8}
{"bond": "C-O", "radicals_formed": "CC([O])=O + [CH2]OC(=O)C(N)S", "bond_dissociation_enthalpy_kcal_per_mol": 90.6}
{"bond": "S-H", "radicals_formed": "CC(=O)OCOC(=O)C(N)[S] + hydrogen atom, [H]", "bond_dissociation_enthalpy_kcal_per_mol": 88.4}
{"bond": "C-C", "radicals_formed": "CC(=O)OCO[C]=O + N[CH]S", "bond_dissociation_enthalpy_kcal_per_mol": 82.9}
{"bond": "C-H", "radicals_formed": "CC(=O)OCOC(=O)[C](N)S + hydrogen atom, [H]", "bond_dissociation_enthalpy_kcal_per_mol": 79.3}
{"bond": "C-N", "radicals_formed": "CC(=O)OCOC(=O)[CH]S + amino radical, [NH2]", "bond_dissociation_enthalpy_kcal_per_mol": 72.9}
{"bond": "C-S", "radicals_formed": "CC(=O)OCOC(=O)[CH]N + sulfanyl radical, [SH]", "bond_dissociation_enthalpy_kcal_per_mol": 54.8}

C=CCNS(=O)(=O)c1cccc(CO)c1

{"bond": "C-H", "radicals_formed": "C=CCNS(=O)(=O)c1[c]ccc(CO)c1 + hydrogen atom, [H]", "bond_dissociation_enthalpy_kcal_per_mol": 114.5}
{"bond": "C-H", "radicals_formed": "C=CCNS(=O)(=O)c1[c]c(CO)ccc1 + hydrogen atom, [H]", "bond_dissociation_enthalpy_kcal_per_mol": 114.2}
{"bond": "C-H", "radicals_formed": "C=CCNS(=O)(=O)c1cc[c]c(CO)c1 + hydrogen atom, [H]", "bond_dissociation_enthalpy_kcal_per_mol": 113.4}
{"bond": "C-H", "radicals_formed": "C=CCNS(=O)(=O)c1c[c]cc(CO)c1 + hydrogen atom, [H]", "bond_dissociation_enthalpy_kcal_per_mol": 113.0}
{"bond": "C-H", "radicals_formed": "[CH]=CCNS(=O)(=O)c1cccc(CO)c1 + hydrogen atom, [H]", "bond_dissociation_enthalpy_kcal_per_mol": 111.5}
{"bond": "C-H", "radicals_formed": "C=[C]CNS(=O)(=O)c1cccc(CO)c1 + hydrogen atom, [H]", "bond_dissociation_enthalpy_kcal_per_mol": 110.1}
{"bond": "O-H", "radicals_formed": "C=CCNS(=O)(=O)c1cccc(C[O])c1 + hydrogen atom, [H]", "bond_dissociation_enthalpy_kcal_per_mol": 105.2}
{"bond": "N-H", "radicals_formed": "C=CC[N]S(=O)(=O)c1cccc(CO)c1 + hydrogen atom, [H]", "bond_dissociation_enthalpy_kcal_per_mol": 101.9}
{"bond": "C-C", "radicals_formed": "C=CCNS(=O)(=O)c1c[c]ccc1 + [CH2]O", "bond_dissociation_enthalpy_kcal_per_mol": 99.6}
{"bond": "C-C", "radicals_formed": "vinyl radical, [CH]=C + [CH2]NS(=O)(=O)c1cccc(CO)c1", "bond_dissociation_enthalpy_kcal_per_mol": 96.4}
{"bond": "C-S", "radicals_formed": "C=CCN[S](=O)=O + OCc1c[c]ccc1", "bond_dissociation_enthalpy_kcal_per_mol": 85.2}
{"bond": "C-H", "radicals_formed": "C=CCNS(=O)(=O)c1cccc([CH]O)c1 + hydrogen atom, [H]", "bond_dissociation_enthalpy_kcal_per_mol": 82.9}
{"bond": "C-O", "radicals_formed": "[CH2]c1cccc(S(=O)(=O)NCC=C)c1 + hydroxyl radical, [OH]", "bond_dissociation_enthalpy_kcal_per_mol": 81.4}
{"bond": "C-H", "radicals_formed": "C=C[CH]NS(=O)(=O)c1cccc(CO)c1 + hydrogen atom, [H]", "bond_dissociation_enthalpy_kcal_per_mol": 80.9}
{"bond": "C-N", "radicals_formed": "allyl radical, [CH2]C=C + [NH]S(=O)(=O)c1cccc(CO)c1", "bond_dissociation_enthalpy_kcal_per_mol": 75.0}
{"bond": "N-S", "radicals_formed": "C=CC[NH] + O=[S](=O)c1cccc(CO)c1", "bond_dissociation_enthalpy_kcal_per_mol": 74.9}